# Conformers, computed (gas phase, atoms numbered as in the SMILES, hydrogens last, ±0.4 kJ/mol)

## NC(=O)NS(=O)(=O)c1c(C(F)(F)F)ccc2nncnc12

conformer,shape,relative energy (kJ/mol)
1,H22-N1-C2-O3 -168°; N1-C2-N4-S5 27°; C2-N4-S5-O6 -51°; N4-S5-C8-C9 -132°; C8-C9-C10-F11 -170°; hydrogen bond N1-H···O6 2.04 Å; hydrogen bond N4-H···N20 2.22 Å,0.00
2,H22-N1-C2-O3 -11°; N1-C2-N4-S5 -27°; C2-N4-S5-O6 156°; N4-S5-C8-C9 -146°; C8-C9-C10-F11 -157°; hydrogen bond N1-H···O7 1.99 Å,13.46
3,H22-N1-C2-O3 -4°; N1-C2-N4-S5 -9°; C2-N4-S5-O6 32°; N4-S5-C8-C9 -88°; C8-C9-C10-F11 38°; hydrogen bond N1-H···O6 2.09 Å,17.69

## NC(=O)NS(=O)(=O)c1ccc[nH]1

conformer,shape,relative energy (kJ/mol)
1,H13-N1-C2-O3 -10°; N1-C2-N4-S5 24°; C2-N4-S5-O6 -179°; N4-S5-C8-C9 -82°; hydrogen bond N1-H···O7 2.05 Å,0.00
2,H13-N1-C2-O3 -155°; N1-C2-N4-S5 21°; C2-N4-S5-O6 -178°; N4-S5-C8-C9 107°; hydrogen bond N1-H···O7 2.03 Å,0.41

19
NC(=O)NS(=O)(=O)c1ccc[nH]1 conformer 1, 0.00 kJ/mol
N -0.516 2.524 -0.874
C -0.030 2.450 0.387
O 0.844 3.152 0.841
N -0.611 1.455 1.206
S -1.375 0.076 0.735
O -1.772 -0.545 1.956
O -2.303 0.447 -0.280
C -0.185 -0.949 0.025
C 0.353 -0.976 -1.243
C 1.346 -1.981 -1.237
C 1.379 -2.526 0.029
N 0.454 -1.885 0.793
H -0.212 3.321 -1.400
H -1.402 2.097 -1.088
H -0.159 1.390 2.106
H 0.059 -0.342 -2.060
H 1.967 -2.276 -2.064
H 1.977 -3.322 0.434
H 0.185 -2.110 1.735

19
NC(=O)NS(=O)(=O)c1ccc[nH]1 conformer 2, 0.41 kJ/mol
N -0.151 -2.274 -1.229
C 1.094 -2.036 -0.711
O 1.740 -2.841 -0.085
N 1.604 -0.742 -0.926
S 0.755 0.632 -1.278
O 1.735 1.644 -1.452
O -0.165 0.272 -2.310
C -0.145 1.008 0.142
C 0.055 2.019 1.056
C -0.937 1.863 2.051
C -1.695 0.762 1.712
N -1.211 0.249 0.548
H -0.428 -1.721 -2.027
H -0.378 -3.253 -1.251
H 2.464 -0.576 -0.423
H 0.818 2.774 0.987
H -1.087 2.487 2.913
H -2.536 0.311 2.206
H -1.532 -0.579 0.078